## Deprotonation enthalpies of Nc1cnc(O)cn1 (calculated, isolated molecules, 298.15 K, machine-learned potential, ±0.5 kcal/mol)

ion formed: atom; deprotonation enthalpy (kcal/mol)
- Nc1cnc([O-])cn1: O; 345.6
- [NH-]c1cnc(O)cn1: N; 359.0